# Proton affinities, computed (gas phase, 298.15 K, machine-learned potential, ±0.02 eV)

## C1CCC23CCNC2CCOC3SC1

ion formed: atom; proton affinity (eV)
C1CCC23CC[NH2+]C2CCOC3SC1: N; 9.971
C1CCC23CCNC2CC[OH+]C3SC1: O; 8.971
C1CCC23CCNC2CCOC3[SH+]C1: S; 8.878

## c1[nH]nc2c1CC2

c1[nH][nH+]c2c1CC2: N; 9.510